## Computed proton affinities (isolated molecules, 298.15 K, machine-learned potential, ±0.5 kcal/mol)

### CS(=O)COCOCCN

ion formed          atom  proton affinity (kcal/mol)
CS(=O)COCOCC[NH3+]  N     243.0

### CCOC(=O)C(N)C(F)(F)F

ion formed                 atom  proton affinity (kcal/mol)
CCOC(=O)C([NH3+])C(F)(F)F  N     207.9
CCOC(=[OH+])C(N)C(F)(F)F   O     201.5

### CC1CCC(=O)O1

ion formed        atom  proton affinity (kcal/mol)
CC1CCC(=[OH+])O1  O     203.3
CC1CCC(=O)[OH+]1  O     184.6

### O=C(O)N(c1ccc([N+](=O)[O-])cc1)C(F)(F)F

ion formed                                    atom  proton affinity (kcal/mol)
O=[N+]([O-])c1ccc(N(C(O)=[OH+])C(F)(F)F)cc1   O     189.8
O=C([OH2+])N(c1ccc([N+](=O)[O-])cc1)C(F)(F)F  O     161.3

### CC(C)NC(=S)NCN

ion formed           atom  proton affinity (kcal/mol)
CC(C)NC(=[SH+])NCN   S     227.4
CC(C)NC(=S)NC[NH3+]  N     226.3